Calculated reaction enthalpies from bond strengths (isolated molecules, 298.15 K, bond dissociation enthalpies in kcal/mol, from a machine-learned potential, ±0.4 kcal/mol)

C=CCNC + methane (C) -> CCNC + ethylene (C=C); broken C-C in C=CCNC 92.6, C-H in methane (C) 104.7; formed C-C in CCNC 82.1, C-H in ethylene (C=C) 110.5; ΔH 197.3 - 192.6 = 4.7 kcal/mol